## Reaction enthalpies from bond strengths (computed, gas phase, 298.15 K, bond dissociation enthalpies in kcal/mol, ±0.5 kcal/mol)

O=[N+]([O-])c1coc(F)n1 + O -> O=[N+]([O-])c1coc(O)n1 + F; broken C-F in O=[N+]([O-])c1coc(F)n1 131.5, O-H in O 118.6; formed C-O in O=[N+]([O-])c1coc(O)n1 123.6, F-H in F 136.3; ΔH 250.1 - 259.9 = -9.8 kcal/mol